Conformers (calculated, isolated molecules, atoms numbered as in the SMILES, hydrogens last, ±0.4 kJ/mol):

COc1ccc(/C=N\C(=O)CCN)cc1:

conformer: shape | ΔE (kJ/mol)
1: C1-O2-C3-C4 0°; C5-C6-C7-N8 -3°; C7-N8-C9-O10 -92°; N8-C9-C11-C12 -177°; C9-C11-C12-N13 61° | 0.0
2: C1-O2-C3-C4 -180°; C5-C6-C7-N8 161°; C7-N8-C9-O10 97°; N8-C9-C11-C12 -176°; C9-C11-C12-N13 68° | 4.6
3: C1-O2-C3-C4 179°; C5-C6-C7-N8 160°; C7-N8-C9-O10 99°; N8-C9-C11-C12 179°; C9-C11-C12-N13 -65° | 6.1
4: C1-O2-C3-C4 -1°; C5-C6-C7-N8 25°; C7-N8-C9-O10 -100°; N8-C9-C11-C12 -176°; C9-C11-C12-N13 64° | 6.1
5: C1-O2-C3-C4 -179°; C5-C6-C7-N8 -17°; C7-N8-C9-O10 99°; N8-C9-C11-C12 177°; C9-C11-C12-N13 177° | 11.6

CO[C@@H]1C[C@@H](F)CO1:

conformer: shape; ΔE (kJ/mol)
1: C1-O2-C3-C4 -178°; 0.0
2: C1-O2-C3-C4 -82°; 15.8
3: C1-O2-C3-C4 70°; 16.3
4: C1-O2-C3-C4 59°; 20.5

17
CO[C@@H]1C[C@@H](F)CO1 conformer 1, 0.0 kJ/mol
C 1.1498 -0.5050 2.1977
O 0.5223 0.4142 1.3208
C 0.7411 0.1004 -0.0266
C 0.0578 1.1792 -0.8666
C -1.1636 0.4821 -1.4554
F -0.9463 0.2226 -2.8058
C -1.2195 -0.8253 -0.6947
O 0.1386 -1.1208 -0.3895
H 0.9670 -0.1519 3.2076
H 2.2273 -0.5366 2.0142
H 0.7402 -1.5074 2.0771
H 1.8102 -0.0207 -0.2123
H -0.2115 2.0210 -0.2347
H 0.6951 1.5269 -1.6750
H -2.0818 1.0610 -1.3887
H -1.8022 -0.7021 0.2218
H -1.6243 -1.6378 -1.2900

17
CO[C@@H]1C[C@@H](F)CO1 conformer 2, 15.8 kJ/mol
C 0.6389 -0.1136 2.3953
O 0.3296 0.6792 1.2712
C -0.6606 0.0891 0.4551
C -0.0548 -0.9561 -0.4910
C 0.1488 -0.1915 -1.7980
F -0.6883 -0.7171 -2.7788
C -0.2858 1.2219 -1.4592
O -1.1892 1.0784 -0.3676
H -0.2421 -0.2564 3.0276
H 1.0274 -1.0960 2.1107
H 1.4018 0.4145 2.9582
H -1.4693 -0.2933 1.0818
H 0.8717 -1.3649 -0.0959
H -0.7498 -1.7723 -0.6758
H 1.1612 -0.2439 -2.1910
H -0.8121 1.6954 -2.2822
H 0.5726 1.8266 -1.1604

17
CO[C@@H]1C[C@@H](F)CO1 conformer 3, 16.3 kJ/mol
C -1.3416 -1.4322 -0.9648
O -0.1185 -1.8759 -0.4124
C 0.7510 -0.8572 -0.0026
C 0.2671 -0.0800 1.2331
C 0.4760 1.3759 0.8742
F 1.7490 1.7740 1.2687
C 0.4049 1.3529 -0.6351
O 0.9634 0.1054 -1.0194
H -1.9021 -2.3253 -1.2219
H -1.1719 -0.8396 -1.8635
H -1.9294 -0.8459 -0.2526
H 1.6946 -1.3678 0.1697
H -0.7872 -0.2797 1.4153
H 0.8244 -0.3480 2.1258
H -0.2336 2.0609 1.3340
H -0.6375 1.4348 -0.9612
H 0.9914 2.1478 -1.0876

17
CO[C@@H]1C[C@@H](F)CO1 conformer 4, 20.5 kJ/mol
C 0.4197 1.8841 -0.9011
O 1.5129 1.0432 -0.5862
C 1.1827 -0.1215 0.1022
C 0.2057 -1.0556 -0.6221
C -1.1079 -0.8500 0.1031
F -1.8909 -1.9918 0.0991
C -0.6424 -0.5178 1.5110
O 0.5712 0.1978 1.3472
H -0.1141 2.1886 -0.0009
H -0.2753 1.4009 -1.5933
H 0.8386 2.7606 -1.3846
H 2.1437 -0.5964 0.2892
H 0.5095 -2.0910 -0.4709
H 0.1707 -0.8551 -1.6890
H -1.7079 -0.0504 -0.3282
H -1.3352 0.1072 2.0692
H -0.4809 -1.4527 2.0551

CO[C@@H]1C[C@H](F)CO1:

1: C1-O2-C3-C4 178°; 0.0
2: C1-O2-C3-C4 61°; 10.3
3: C1-O2-C3-C4 -79°; 13.3
4: C1-O2-C3-C4 68°; 17.3

17
CO[C@@H]1C[C@H](F)CO1 conformer 1, 0.0 kJ/mol
C 1.3957 -1.4809 -1.3369
O 1.0711 -0.8774 -0.0976
C 0.6750 0.4539 -0.2376
C 0.2947 0.9775 1.1345
C -1.1651 0.5654 1.2711
F -1.2847 -0.5810 2.0455
C -1.6021 0.2626 -0.1650
O -0.4986 0.5912 -1.0061
H 1.7850 -2.4683 -1.1120
H 2.1595 -0.9001 -1.8617
H 0.5172 -1.5668 -1.9759
H 1.4456 1.0266 -0.7593
H 0.8999 0.5549 1.9308
H 0.3810 2.0621 1.1432
H -1.7778 1.3233 1.7534
H -2.4503 0.8555 -0.4956
H -1.8461 -0.7986 -0.2308

17
CO[C@@H]1C[C@H](F)CO1 conformer 2, 10.3 kJ/mol
C 1.5311 0.9240 -1.2322
O 1.6625 -0.4417 -0.8679
C 0.7022 -0.9210 0.0112
C -0.7579 -0.8615 -0.4805
C -1.4291 0.1659 0.4070
F -1.3269 1.4313 -0.1634
C -0.5860 0.1044 1.6602
O 0.7317 -0.1852 1.2282
H 2.3923 1.1504 -1.8523
H 0.6181 1.1033 -1.8012
H 1.5318 1.5649 -0.3527
H 1.0148 -1.9465 0.2068
H -1.2306 -1.8312 -0.3323
H -0.8290 -0.6045 -1.5337
H -2.4862 -0.0163 0.5859
H -0.5786 1.0495 2.1974
H -0.9603 -0.6857 2.3193

17
CO[C@@H]1C[C@H](F)CO1 conformer 3, 13.3 kJ/mol
C 1.9061 -1.4659 -0.0222
O 1.0569 -0.5923 -0.7307
C 0.6938 0.5422 0.0174
C -0.4170 0.2435 1.0205
C -1.6634 0.2812 0.1511
F -2.0163 -1.0019 -0.2489
C -1.2347 1.1060 -1.0645
O 0.1290 1.4715 -0.8512
H 2.1702 -2.2703 -0.7008
H 2.8175 -0.9528 0.3000
H 1.4152 -1.8944 0.8555
H 1.5857 0.9951 0.4588
H -0.4527 1.0403 1.7621
H -0.3192 -0.7114 1.5294
H -2.5315 0.6915 0.6615
H -1.3362 0.4925 -1.9594
H -1.8033 2.0251 -1.1786

17
CO[C@@H]1C[C@H](F)CO1 conformer 4, 17.3 kJ/mol
C -0.6986 -0.6420 1.9716
O -0.3628 0.7154 1.7535
C 0.2442 0.9935 0.5282
C -0.6627 0.8140 -0.6970
C 0.2249 0.1088 -1.7032
F -0.4924 -0.7246 -2.5431
C 1.1545 -0.6847 -0.8027
O 1.3882 0.1777 0.2990
H -1.1072 -0.6939 2.9754
H 0.1848 -1.2773 1.9088
H -1.4535 -0.9992 1.2671
H 0.5940 2.0172 0.6366
H -1.5014 0.1608 -0.4625
H -1.0544 1.7643 -1.0461
H 0.7773 0.8049 -2.3327
H 2.1124 -0.9253 -1.2544
H 0.6528 -1.6094 -0.4983